Enthalpies of isomers of C10H17NO2, calculated (gas phase, 298.15 K, machine-learned potential, ±0.2 kcal/mol)

isomer,relative enthalpy (kcal/mol)
C1CC[C@@]23OCCCN[C@@H]2[C@H]3OC1,0.0
C1CC[C@@]23OCCCN[C@@H]2[C@@H]3OC1,12.6
C1CC[C@@]23OCCCN[C@H]2[C@H]3OC1,15.6
C1CC[C@@]23OCCCN[C@H]2[C@@H]3OC1,28.3